Conformers (computed, gas phase, atoms numbered as in the SMILES, hydrogens last, ±0.1 kcal/mol)

**C=C[C@@H](C#N)C[C@H](C=C)[S@@](C)=O**

conformer  shape                                                                                         ΔE (kcal/mol)
1          C1-C2-C3-C4 -5°; C2-C3-C6-C7 180°; C3-C6-C7-C8 -62°; C6-C7-C8-C9 121°; C6-C7-S10-C11 -163°    0.00
2          C1-C2-C3-C4 123°; C2-C3-C6-C7 -176°; C3-C6-C7-C8 -62°; C6-C7-C8-C9 120°; C6-C7-S10-C11 -162°  0.41
3          C1-C2-C3-C4 -3°; C2-C3-C6-C7 -54°; C3-C6-C7-C8 -68°; C6-C7-C8-C9 131°; C6-C7-S10-C11 -164°    0.71
4          C1-C2-C3-C4 -4°; C2-C3-C6-C7 179°; C3-C6-C7-C8 -57°; C6-C7-C8-C9 117°; C6-C7-S10-C11 -67°     0.78
5          C1-C2-C3-C4 129°; C2-C3-C6-C7 60°; C3-C6-C7-C8 -166°; C6-C7-C8-C9 124°; C6-C7-S10-C11 -168°   0.82

**C=C[C@@H](C#N)C[C@H](C=C)[S@](C)=O**

conformer  shape                                                                                         ΔE (kcal/mol)
1          C1-C2-C3-C4 -3°; C2-C3-C6-C7 179°; C3-C6-C7-C8 -61°; C6-C7-C8-C9 116°; C6-C7-S10-C11 -179°    0.00
2          C1-C2-C3-C4 123°; C2-C3-C6-C7 -177°; C3-C6-C7-C8 -61°; C6-C7-C8-C9 116°; C6-C7-S10-C11 -179°  0.71
3          C1-C2-C3-C4 -3°; C2-C3-C6-C7 179°; C3-C6-C7-C8 -61°; C6-C7-C8-C9 -47°; C6-C7-S10-C11 177°     1.57
4          C1-C2-C3-C4 131°; C2-C3-C6-C7 65°; C3-C6-C7-C8 -172°; C6-C7-C8-C9 -8°; C6-C7-S10-C11 52°      2.17
5          C1-C2-C3-C4 122°; C2-C3-C6-C7 58°; C3-C6-C7-C8 -178°; C6-C7-C8-C9 119°; C6-C7-S10-C11 178°    2.24

**CC(=O)OCNS(=O)(=O)Cc1ccccc1**

conformer  shape                                                                                                                       ΔE (kcal/mol)
1          C1-C2-O4-C5 179°; C2-O4-C5-N6 -67°; O4-C5-N6-S7 -83°; C5-N6-S7-O8 13°; N6-S7-C10-C11 56°                                    0.00
2          C1-C2-O4-C5 -177°; C2-O4-C5-N6 66°; O4-C5-N6-S7 67°; C5-N6-S7-O8 28°; N6-S7-C10-C11 57°                                     0.85
3          C1-C2-O4-C5 -179°; C2-O4-C5-N6 -175°; O4-C5-N6-S7 -76°; C5-N6-S7-O8 -165°; N6-S7-C10-C11 60°                                1.54
4          C1-C2-O4-C5 -178°; C2-O4-C5-N6 67°; O4-C5-N6-S7 73°; C5-N6-S7-O8 -117°; N6-S7-C10-C11 179°; hydrogen bond N6-H···O3 2.30 Å  1.94

**C=Cc1cc(C(=O)O)cc(C(F)(F)F)n1**

conformer  shape                                                                         ΔE (kcal/mol)
1          C1-C2-C3-C4 -4°; C4-C5-C6-O7 -1°; C5-C6-O8-H20 -180°; C9-C10-C11-F12 -3°      0.00
2          C1-C2-C3-C4 180°; C4-C5-C6-O7 0°; C5-C6-O8-H20 -180°; C9-C10-C11-F12 -180°    0.17
3          C1-C2-C3-C4 6°; C4-C5-C6-O7 179°; C5-C6-O8-H20 180°; C9-C10-C11-F12 -120°     0.18
4          C1-C2-C3-C4 180°; C4-C5-C6-O7 -180°; C5-C6-O8-H20 -180°; C9-C10-C11-F12 -60°  0.38
5          C1-C2-C3-C4 -180°; C4-C5-C6-O7 20°; C5-C6-O8-H20 6°; C9-C10-C11-F12 120°      5.75

**C#CC[C@@H](C)OC**

conformer  shape                               ΔE (kcal/mol)
1          C2-C3-C4-C5 63°; C3-C4-O6-C7 165°   0.00
2          C2-C3-C4-C5 68°; C3-C4-O6-C7 81°    0.10
3          C2-C3-C4-C5 -61°; C3-C4-O6-C7 67°   0.79
4          C2-C3-C4-C5 171°; C3-C4-O6-C7 155°  0.94
5          C2-C3-C4-C5 158°; C3-C4-O6-C7 70°   1.35

**CC(=O)Oc1nc(C(C)C)c[nH]1**

conformer  shape                                                                                  ΔE (kcal/mol)
1          C1-C2-O4-C5 180°; C2-O4-C5-N6 179°; N6-C7-C8-C9 -62°; hydrogen bond N12-H···O3 2.04 Å  0.00
2          C1-C2-O4-C5 179°; C2-O4-C5-N6 177°; N6-C7-C8-C9 179°; hydrogen bond N12-H···O3 2.04 Å  0.05
3          C1-C2-O4-C5 180°; C2-O4-C5-N6 180°; N6-C7-C8-C9 61°; hydrogen bond N12-H···O3 2.03 Å   0.08
4          C1-C2-O4-C5 179°; C2-O4-C5-N6 179°; N6-C7-C8-C9 62°; hydrogen bond N12-H···O3 2.03 Å   0.12